# Computed molecules in contact (gas phase, best geometry found, against the relaxed molecules far apart, ±0.1 kcal/mol)

pair,energy gained on contact (kcal/mol),closest contact
C[C@@H](Br)[N+](=O)[O-] with CF,5.1,H···F 2.47 Å
OC=O with FC(F)F,5.2,H···F 2.02 Å
CC(C)=N with Cc1ccccc1,3.5,H···H 2.77 Å
NC(=O)C=C=O with FC(F)F,6.3,O···H 2.18 Å
O=C(Cl)C[SiH3] with Cl,5.3,O···H 1.96 Å
C=CBCN with F,12.4,N···H 1.64 Å
Cc1ccccc1 with CP,3.5,H···H 2.84 Å
O/C=C(/O)CO with Fc1ccccc1,4.3,H···C 2.48 Å
N=C=NCCO with OC=O,13.0,N···H 1.82 Å
C[C@@H](C=O)CCl with CCl,3.5,Cl···H 2.89 Å
CN(C)C=C=O with C=C,2.8,H···H 2.55 Å
CC(=O)/C=C/Br with ClC(Cl)Cl,5.5,O···H 2.20 Å

15
C[C@@H](Br)[N+](=O)[O-] and CF, energy gained on contact 5.1 kcal/mol
C -1.4731 0.6283 1.1125
C -1.4388 -0.4264 0.0455
Br -3.2005 -0.7713 -0.6757
N -0.5759 -0.0257 -1.1231
O -0.3817 1.1625 -1.3094
O -0.1265 -0.9342 -1.8014
H -2.0842 0.2667 1.9359
H -1.8970 1.5499 0.7264
H -0.4612 0.8133 1.4659
H -1.0432 -1.3809 0.3683
C 2.5921 -0.1634 -0.1966
F 1.5432 -0.4023 0.6886
H 2.1879 -0.1221 -1.2039
H 3.0536 0.7824 0.0711
H 3.3054 -0.9768 -0.1041

10
OC=O and FC(F)F, energy gained on contact 5.2 kcal/mol
O -0.4389 -0.1495 2.0611
C -0.0474 -1.3340 1.5951
O 0.2040 -1.5766 0.4449
H -0.4760 0.4637 1.3118
H 0.0149 -2.0621 2.4061
F 1.3447 1.3907 -1.8343
C 0.1575 0.8606 -1.5681
F -0.3076 1.4481 -0.4461
F -0.6756 1.1692 -2.5541
H 0.2244 -0.2101 -1.4164